## Acidities (calculated, isolated molecules, 298.15 K, ±0.02 eV)

### CC(C)c1nc(C#N)c[nH]1

ion formed,atom,deprotonation enthalpy (eV)
CC(C)c1nc(C#N)c[n-]1,N,14.338

### CC(C)c1nc(C(F)(F)F)c[nH]1

ion formed,atom,deprotonation enthalpy (eV)
CC(C)c1nc(C(F)(F)F)c[n-]1,N,14.562

### CC(C)c1nc(C(N)=O)c[nH]1

ion formed,atom,deprotonation enthalpy (eV)
CC(C)c1nc(C(N)=O)c[n-]1,N,14.657
CC(C)c1nc(C([NH-])=O)c[nH]1,N,15.956